Tautomers (calculated, gas phase, 298.15 K, ±0.2 to 0.7 kcal/mol)

| tautomer A | tautomer B | ΔH (A to B) (kcal/mol) | ΔG (A to B) (kcal/mol) | B at equilibrium (%) |
| --- | --- | --- | --- | --- |
| CSC(O)C(=O)OC=[N+]([O-])O | CSC(O)C(=O)OC[N+](=O)[O-] | -16.0 | -16.0 | >99 |
| CSC(O)=C(O)OC[N+](=O)[O-] | CSC(O)C(=O)OC[N+](=O)[O-] | -22.4 | -22.2 | >99 |
| CSC(=O)C(O)OC=[N+]([O-])O | CSC(O)C(=O)OC[N+](=O)[O-] | -17.0 | -17.5 | >99 |
| CSC(O)=C(O)OC=[N+]([O-])O | CSC(O)C(=O)OC[N+](=O)[O-] | -38.0 | -37.3 | >99 |
| NCN=C(O)OCC1CC1 | NCNC(=O)OCC1CC1 | -17.9 | -18.6 | >99 |
| O=C(Oc1ncn[nH]1)N1CCCSC1 | O=C(Oc1nnc[nH]1)N1CCCSC1 | 6.2 | 6.2 | <1 |
| O=C(Oc1nc[nH]n1)N1CCCSC1 | O=C(Oc1nnc[nH]1)N1CCCSC1 | 3.4 | 3.6 | <1 |
| acetone, CC(C)=O | C=C(C)O | 11.3 | 12.1 | <1 |
| C=C(O)ON1CCC(C(C)C)C1 | CC(=O)ON1CCC(C(C)C)C1 | -22.2 | -23.1 | >99 |
| N#Cc1ccc2ccc(C(=N)O)nc2c1 | N#Cc1ccc2ccc(C(N)=O)nc2c1 | -11.4 | -12.0 | >99 |
| CC(O)=NCC=CC(=O)O | CC(=O)NCC=CC(=O)O | -12.5 | -12.5 | >99 |
| C=C(O)NCC=CC(=O)O | CC(=O)NCC=CC(=O)O | -24.3 | -24.6 | >99 |
| CSCC=CC(O)=CC(=O)O | CSCC=CC(=O)CC(=O)O | 1.8 | 1.3 | 10 |
| CSCC=CC(=O)C=C(O)O | CSCC=CC(=O)CC(=O)O | -4.8 | -5.5 | >99 |
| C=CC(OCC=CF)=C(O)OC | C=CC(OCC=CF)C(=O)OC | -19.0 | -19.1 | >99 |
| C#Cc1ccc2cccc(OC(=C)O)c2c1 | C#Cc1ccc2cccc(OC(C)=O)c2c1 | -24.1 | -24.6 | >99 |
| CC(O)=NN1CCN(CO)CC1 | CC(=O)NN1CCN(CO)CC1 | -4.4 | -5.0 | >99 |
| C=C(O)NN1CCN(CO)CC1 | CC(=O)NN1CCN(CO)CC1 | -21.3 | -22.2 | >99 |
| N=C(C(O)=NCC1CC1)C(O)O | NC(C(=O)O)C(=O)NCC1CC1 | -33.5 | -33.6 | >99 |
| NC(C(=O)O)C(O)=NCC1CC1 | NC(C(=O)O)C(=O)NCC1CC1 | -13.4 | -13.6 | >99 |
| N=C(C(=O)NCC1CC1)C(O)O | NC(C(=O)O)C(=O)NCC1CC1 | -23.1 | -22.4 | >99 |
| NC(C(=O)O)=C(O)NCC1CC1 | NC(C(=O)O)C(=O)NCC1CC1 | -11.6 | -11.6 | >99 |